**Isomers of C10H14O2 (calculated, isolated molecules, 298.15 K, ±0.9 kJ/mol)**

isomer	enthalpy above the lowest of these (kJ/mol)
C=C(C)/C=C/OCC(=C)C(C)=O	0.0
C=C(C)/C=C\OCC(=C)C(C)=O	9.4